Calculated reaction thermochemistry (gas phase, 298.15 K, ±0.6 kcal/mol)

{"reaction": "C=C(C)C(Cl)OC=O + hydrogen chloride, Cl ⇌ C=C(C)COC=O + chlorine, ClCl", "delta_h_kcal_per_mol": 29.5, "delta_g_kcal_per_mol": 28.8}
{"reaction": "CC(CO)COC=O ⇌ C=C(C)COC=O + water, O", "delta_h_kcal_per_mol": 7.7, "delta_g_kcal_per_mol": -3.6}
{"reaction": "C=C(CCl)CCCC=O + hydrogen chloride, Cl ⇌ C=C(C)CCCC=O + chlorine, ClCl", "delta_h_kcal_per_mol": 28.1, "delta_g_kcal_per_mol": 27.6}
{"reaction": "CC(CO)CCCC=O ⇌ C=C(C)CCCC=O + water, O", "delta_h_kcal_per_mol": 5.9, "delta_g_kcal_per_mol": -4.7}
{"reaction": "FC1C(Br)C1Br ⇌ FC1C=C1 + bromine, BrBr", "delta_h_kcal_per_mol": 37.6, "delta_g_kcal_per_mol": 26.5}
{"reaction": "FC1CC1Cl ⇌ FC1C=C1 + hydrogen chloride, Cl", "delta_h_kcal_per_mol": 29.2, "delta_g_kcal_per_mol": 18.5}
{"reaction": "CC(Br)C=C(Cl)C(=O)S ⇌ C=CC=C(Cl)C(=O)S + hydrogen bromide, Br", "delta_h_kcal_per_mol": 12.5, "delta_g_kcal_per_mol": 2.1}
{"reaction": "C=CC(O)C(Cl)C(=O)S ⇌ C=CC=C(Cl)C(=O)S + water, O", "delta_h_kcal_per_mol": 2.5, "delta_g_kcal_per_mol": -8.7}
{"reaction": "O=S(=O)(CCl)c1ncsn1 + hydrogen chloride, Cl ⇌ CS(=O)(=O)c1ncsn1 + chlorine, ClCl", "delta_h_kcal_per_mol": 22.2, "delta_g_kcal_per_mol": 21.6}
{"reaction": "CS(=O)(=O)c1nsc(Cl)n1 + hydrogen chloride, Cl ⇌ CS(=O)(=O)c1ncsn1 + chlorine, ClCl", "delta_h_kcal_per_mol": 25.8, "delta_g_kcal_per_mol": 25.2}
{"reaction": "O=C1CCCNCCC1 + hydrogen, [H][H] ⇌ OC1CCCNCCC1", "delta_h_kcal_per_mol": -15.5, "delta_g_kcal_per_mol": -5.5}
{"reaction": "OC1(Cl)CCCNCCC1 + hydrogen chloride, Cl ⇌ OC1CCCNCCC1 + chlorine, ClCl", "delta_h_kcal_per_mol": 32.1, "delta_g_kcal_per_mol": 32.3}
{"reaction": "CN=C(C)C=C(O)[N+](=O)[O-] + water, O ⇌ CC(=O)C=C(O)[N+](=O)[O-] + methylamine, CN", "delta_h_kcal_per_mol": 14.0, "delta_g_kcal_per_mol": 12.5}
{"reaction": "CC(=O)C(Cl)C(O)[N+](=O)[O-] ⇌ CC(=O)C=C(O)[N+](=O)[O-] + hydrogen chloride, Cl", "delta_h_kcal_per_mol": 14.5, "delta_g_kcal_per_mol": 4.0}
{"reaction": "COC(=O)C(O)C=O + hydrogen, [H][H] ⇌ COC(=O)C(O)CO", "delta_h_kcal_per_mol": -22.9, "delta_g_kcal_per_mol": -14.0}
{"reaction": "O=C(OCCl)C(O)CO + hydrogen chloride, Cl ⇌ COC(=O)C(O)CO + chlorine, ClCl", "delta_h_kcal_per_mol": 27.5, "delta_g_kcal_per_mol": 26.9}